## Reaction enthalpies from bond strengths (calculated, gas phase, 298.15 K, bond dissociation enthalpies in kJ/mol, from a machine-learned potential, ±2 kJ/mol)

N#Cn1ncnc1Cl + ammonia, N → N#CN + Clc1ncn[nH]1
Broken: C-N in N#Cn1ncnc1Cl 436, N-H in ammonia, N 449
Formed: C-N in N#CN 489, N-H in Clc1ncn[nH]1 438
ΔH = 885 - 927 = -42 kJ/mol